# Hydrolysis of the C(=O)-N bond with O by substituent (calculated, gas phase, 298.15 K, ±0.04 eV)

substituent: molecule, product, reaction enthalpy (eV)
- aminomethyl: NCCC(=O)Nc1cccc(C(F)(F)F)c1, NCCC(=O)O + Nc1cccc(C(F)(F)F)c1, 0.158
- amino: NCC(=O)Nc1cccc(C(F)(F)F)c1, NCC(=O)O + Nc1cccc(C(F)(F)F)c1, 0.170
- formyl: O=CCC(=O)Nc1cccc(C(F)(F)F)c1, Nc1cccc(C(F)(F)F)c1 + O=CCC(=O)O, 0.182
- trifluoromethyl: O=C(CC(F)(F)F)Nc1cccc(C(F)(F)F)c1, Nc1cccc(C(F)(F)F)c1 + O=C(O)CC(F)(F)F, 0.106
- methoxycarbonyl: COC(=O)CC(=O)Nc1cccc(C(F)(F)F)c1, COC(=O)CC(=O)O + Nc1cccc(C(F)(F)F)c1, 0.203